Calculated bond lengths and angles (gas phase, atoms numbered as in the SMILES, hydrogens last)

CC[C@H]1C[C@H](/C=N/O)[C@@H](Br)N1[C@@H](B(O)O)[C@@H](C=O)OC#N:

bond,length (Å)
C1-C2,1.523
C2-C3,1.524
C3-C4,1.527
C4-C5,1.533
C5-C6,1.497
C6=N7,1.271
N7-O8,1.396
C5-C9,1.523
C9-Br10,2.088
C9-N11,1.385
N11-C12,1.456
C12-B13,1.611
B13-O14,1.345
B13-O15,1.363
C12-C16,1.536
C16-C17,1.513
C17=O18,1.200
C16-O19,1.455
O19-C20,1.286
C20#N21,1.162
N11-C3,1.478

angle,value (degrees)
C1-C2-C3,115.2
C2-C3-C4,113.1
C2-C3-N11,116.0
C4-C3-N11,102.5
C3-C4-C5,103.6
C4-C5-C6,109.8
C4-C5-C9,101.0
C6-C5-C9,114.0
C5-C6-N7,122.4
C6-N7-O8,111.7
C5-C9-Br10,105.0
C5-C9-N11,106.7
Br10-C9-N11,114.5
C9-N11-C12,123.2

CC[C@H]1C[C@@H](/C=N/O)[C@H](Br)N1[C@H](B(O)O)[C@H](C=O)OC#N:

bond,length (Å)
C1-C2,1.522
C2-C3,1.526
C3-C4,1.542
C4-C5,1.543
C5-C6,1.496
C6=N7,1.273
N7-O8,1.400
C5-C9,1.516
C9-Br10,2.129
C9-N11,1.376
N11-C12,1.468
C12-B13,1.608
B13-O14,1.350
B13-O15,1.359
C12-C16,1.523
C16-C17,1.525
C17=O18,1.203
C16-O19,1.464
O19-C20,1.294
C20#N21,1.161
N11-C3,1.474

angle,value (degrees)
C1-C2-C3,115.2
C2-C3-C4,115.0
C2-C3-N11,112.8
C4-C3-N11,103.3
C3-C4-C5,106.2
C4-C5-C6,113.1
C4-C5-C9,101.9
C6-C5-C9,109.3
C5-C6-N7,118.6
C6-N7-O8,110.6
C5-C9-Br10,106.0
C5-C9-N11,106.1
Br10-C9-N11,112.1
C9-N11-C12,118.7

CC[C@H]1C[C@@H](/C=N/O)[C@H](Br)N1[C@@H](B(O)O)[C@H](C=O)OC#N:

bond,length (Å)
C1-C2,1.522
C2-C3,1.523
C3-C4,1.541
C4-C5,1.539
C5-C6,1.497
C6=N7,1.273
N7-O8,1.400
C5-C9,1.519
C9-Br10,2.093
C9-N11,1.386
N11-C12,1.463
C12-B13,1.603
B13-O14,1.361
B13-O15,1.358
C12-C16,1.519
C16-C17,1.521
C17=O18,1.203
C16-O19,1.459
O19-C20,1.290
C20#N21,1.160
N11-C3,1.478

angle,value (degrees)
C1-C2-C3,111.7
C2-C3-C4,113.7
C2-C3-N11,111.3
C4-C3-N11,103.4
C3-C4-C5,105.4
C4-C5-C6,112.6
C4-C5-C9,101.6
C6-C5-C9,109.2
C5-C6-N7,118.8
C6-N7-O8,110.6
C5-C9-Br10,106.7
C5-C9-N11,104.8
Br10-C9-N11,114.0
C9-N11-C12,121.4

C1CCOCNC1:

bond,length (Å)
C1-C2,1.524
C2-C3,1.521
C3-O4,1.416
O4-C5,1.423
C5-N6,1.432
N6-C7,1.458
C7-C1,1.528

angle,value (degrees)
C2-C1-C7,114.7
C1-C2-C3,114.8
C2-C3-O4,110.9
C3-O4-C5,115.1
O4-C5-N6,116.3
C5-N6-C7,115.9
N6-C7-C1,113.1

O=C(CF)OCc1ccc(Cl)cc1:

bond,length (Å)
O1=C2,1.198
C2-C3,1.511
C3-F4,1.366
C2-O5,1.342
O5-C6,1.448
C6-C7,1.499
C7:C8,1.394
C8:C9,1.389
C9:C10,1.389
C10-Cl11,1.730
C10:C12,1.388
C12:C13,1.389
C13:C7,1.394

angle,value (degrees)
O1-C2-C3,125.6
O1-C2-O5,125.6
C3-C2-O5,108.8
C2-C3-F4,110.3
C2-O5-C6,115.5
O5-C6-C7,111.1
C6-C7-C8,120.0
C6-C7-C13,120.9
C8-C7-C13,119.2
C7-C8-C9,120.9
C8-C9-C10,118.9
C9-C10-Cl11,119.4
C9-C10-C12,121.3
Cl11-C10-C12,119.4

Fc1cccc(Cc2ccco2)c1:

bond,length (Å)
F1-C2,1.344
C2:C3,1.383
C3:C4,1.390
C4:C5,1.391
C5:C6,1.393
C6-C7,1.505
C7-C8,1.490
C8:C9,1.356
C9:C10,1.435
C10:C11,1.353
C11:O12,1.363
C6:C13,1.394
C13:C2,1.382
O12:C8,1.363

angle,value (degrees)
F1-C2-C3,118.7
F1-C2-C13,118.6
C3-C2-C13,122.6
C2-C3-C4,118.0
C3-C4-C5,120.5
C4-C5-C6,120.6
C5-C6-C7,120.7
C5-C6-C13,119.3
C7-C6-C13,120.0
C6-C7-C8,111.4
C7-C8-C9,133.6
C7-C8-O12,116.2
C9-C8-O12,110.2
C8-C9-C10,106.3